Calculated vibrations (isolated molecules, harmonic):

**CN(C)[C@@H]1CCNN1C, C6H15N3**

Harmonic vibrations (cm^-1): 34, 113, 197, 225, 243, 255, 267, 297, 355, 395, 430, 496, 545, 620, 699, 826, 880, 902, 924, 957, 972, 1010, 1052, 1065, 1080, 1122, 1136, 1148, 1164, 1194, 1220, 1242, 1253, 1272, 1309, 1317, 1349, 1361, 1386, 1434, 1450, 1465, 1481, 1490, 1494, 1497, 1502, 1510, 1512, 1517, 1524, 2911, 2927, 2934, 2976, 3059, 3063, 3086, 3088, 3089, 3112, 3125, 3135, 3146, 3155, 3494
Zero-point energy: 577 kJ/mol
Entropy at 298.15 K (vibrations below 60 cm^-1 counted as 60): 394.9 J/(mol K)
Rotational constants (GHz): 2.527, 1.354, 1.034

**CC(=O)NN(C(=O)O)C1CCC1, C7H12N2O3**

Harmonic vibrations (cm^-1): 46, 69, 77, 87, 97, 113, 131, 234, 270, 316, 385, 411, 437, 517, 526, 562, 566, 614, 672, 710, 775, 788, 793, 915, 926, 929, 954, 958, 1011, 1035, 1056, 1062, 1137, 1157, 1199, 1221, 1253, 1256, 1259, 1262, 1280, 1291, 1346, 1401, 1422, 1471, 1478, 1479, 1492, 1495, 1518, 1524, 1785, 1809, 3057, 3068, 3076, 3087, 3125, 3134, 3138, 3144, 3160, 3169, 3582, 3812
Zero-point energy: 521 kJ/mol
Entropy at 298.15 K (vibrations below 60 cm^-1 counted as 60): 464.6 J/(mol K)
Rotational constants (GHz): 1.179, 0.818, 0.580

**N#CCNCO, C3H6N2O**

Harmonic vibrations (cm^-1): 77, 142, 211, 334, 366, 427, 483, 607, 731, 894, 944, 965, 1050, 1130, 1173, 1247, 1345, 1370, 1391, 1439, 1474, 1512, 1521, 2279, 3036, 3070, 3125, 3132, 3551, 3821
Zero-point energy: 256 kJ/mol
Entropy at 298.15 K (vibrations below 60 cm^-1 counted as 60): 334.8 J/(mol K)
Rotational constants (GHz): 5.445, 3.000, 2.072

**CCOC1(F)CC1, C5H9FO**

Harmonic vibrations (cm^-1): 58, 119, 186, 250, 313, 349, 409, 492, 570, 748, 768, 823, 878, 915, 945, 1008, 1031, 1053, 1087, 1107, 1159, 1187, 1191, 1276, 1308, 1376, 1408, 1438, 1449, 1493, 1510, 1528, 1535, 3028, 3052, 3081, 3133, 3139, 3155, 3162, 3252, 3265
Zero-point energy: 354 kJ/mol
Entropy at 298.15 K (vibrations below 60 cm^-1 counted as 60): 357.2 J/(mol K)
Rotational constants (GHz): 5.351, 1.672, 1.508